Computed enthalpies of homolysis (isolated molecules, 298.15 K, ±2 kJ/mol)

**O=CC[SiH2]O**

bond  radicals formed                         enthalpy of homolysis (kJ/mol)
C-C   formyl radical ([CH]=O) + [CH2][SiH2]O  352.3
C-Si  [CH2]C=O + O[SiH2]                      359.6
C-H   O=[C]C[SiH2]O + hydrogen atom ([H])     373.5
C-H   O=C[CH][SiH2]O + hydrogen atom ([H])    390.5
Si-H  O=CC[SiH]O + hydrogen atom ([H])        391.9
O-H   [O][SiH2]CC=O + hydrogen atom ([H])     510.0
O-Si  O=CC[SiH2] + hydroxyl radical ([OH])    538.0

**O=C[SiH2]CC1CC1**

bond  radicals formed                           enthalpy of homolysis (kJ/mol)
C-Si  formyl radical ([CH]=O) + [SiH2]CC1CC1    301.1
C-H   O=[C][SiH2]CC1CC1 + hydrogen atom ([H])   333.2
C-Si  O=C[SiH2] + [CH2]C1CC1                    343.5
Si-H  O=C[SiH]CC1CC1 + hydrogen atom ([H])      373.7
C-H   O=C[SiH2][CH]C1CC1 + hydrogen atom ([H])  395.6
C-C   [CH2][SiH2]C=O + [CH]1CC1                 401.8
C-H   O=C[SiH2]C[C]1CC1 + hydrogen atom ([H])   441.9
C-H   O=C[SiH2]CC1[CH]C1 + hydrogen atom ([H])  454.1

**O=C[SiH2]CCC(=O)O**

bond  radicals formed                             enthalpy of homolysis (kJ/mol)
C-Si  formyl radical ([CH]=O) + O=C(O)CC[SiH2]    307.4
C-H   O=[C][SiH2]CCC(=O)O + hydrogen atom ([H])   335.0
C-C   [CH2][SiH2]C=O + [CH2]C(=O)O                354.9
C-Si  O=C[SiH2] + [CH2]CC(=O)O                    360.2
Si-H  O=C[SiH]CCC(=O)O + hydrogen atom ([H])      374.9
C-C   [CH2]C[SiH2]C=O + O=[C]O                    385.4
C-H   O=C[SiH2]C[CH]C(=O)O + hydrogen atom ([H])  385.8
C-H   O=C[SiH2][CH]CC(=O)O + hydrogen atom ([H])  406.0
C-O   O=[C]CC[SiH2]C=O + hydroxyl radical ([OH])  464.2
O-H   [O]C(=O)CC[SiH2]C=O + hydrogen atom ([H])   464.9

**O=C[SiH2]Cc1ccc(F)cc1**

bond  radicals formed                                 enthalpy of homolysis (kJ/mol)
C-Si  formyl radical ([CH]=O) + Fc1ccc(C[SiH2])cc1    300.3
C-Si  O=C[SiH2] + [CH2]c1ccc(F)cc1                    310.8
C-H   O=[C][SiH2]Cc1ccc(F)cc1 + hydrogen atom ([H])   334.5
C-H   O=C[SiH2][CH]c1ccc(F)cc1 + hydrogen atom ([H])  369.6
Si-H  O=C[SiH]Cc1ccc(F)cc1 + hydrogen atom ([H])      371.7
C-C   [CH2][SiH2]C=O + Fc1cc[c]cc1                    428.4
C-H   O=C[SiH2]Cc1[c]cc(F)cc1 + hydrogen atom ([H])   471.7
C-H   O=C[SiH2]Cc1c[c]c(F)cc1 + hydrogen atom ([H])   481.4
C-F   O=C[SiH2]Cc1cc[c]cc1 + fluorine atom ([F])      529.7

**O=[N+]([O-])C[SiH2]c1ccco1**

bond  radicals formed                                      enthalpy of homolysis (kJ/mol)
C-N   O=[N+][O-] + [CH2][SiH2]c1ccco1                      242.6
C-Si  [CH2][N+](=O)[O-] + [SiH2]c1ccco1                    358.7
Si-H  O=[N+]([O-])C[SiH]c1ccco1 + hydrogen atom ([H])      383.2
C-H   O=[N+]([O-])[CH][SiH2]c1ccco1 + hydrogen atom ([H])  406.3
C-Si  O=[N+]([O-])C[SiH2] + [c]1ccco1                      460.6
C-H   O=[N+]([O-])C[SiH2]c1cc[c]o1 + hydrogen atom ([H])   500.3
C-H   O=[N+]([O-])C[SiH2]c1[c]cco1 + hydrogen atom ([H])   501.0
C-H   O=[N+]([O-])C[SiH2]c1c[c]co1 + hydrogen atom ([H])   503.0

**O=[N+]([O-])[SiH2]Cc1ccco1**

bond  radicals formed                                      enthalpy of homolysis (kJ/mol)
N-Si  O=[N+][O-] + [SiH2]Cc1ccco1                          285.0
C-Si  O=[N+]([O-])[SiH2] + [CH2]c1ccco1                    318.6
C-H   O=[N+]([O-])[SiH2][CH]c1ccco1 + hydrogen atom ([H])  347.5
Si-H  O=[N+]([O-])[SiH]Cc1ccco1 + hydrogen atom ([H])      385.3
C-C   [CH2][SiH2][N+](=O)[O-] + [c]1ccco1                  462.9
C-H   O=[N+]([O-])[SiH2]Cc1c[c]co1 + hydrogen atom ([H])   502.6
C-H   O=[N+]([O-])[SiH2]Cc1cc[c]o1 + hydrogen atom ([H])   503.2
C-H   O=[N+]([O-])[SiH2]Cc1[c]cco1 + hydrogen atom ([H])   504.6

**O=[N+]([O-])c1ccc(C[SiH3])cc1**

bond  radicals formed                                         enthalpy of homolysis (kJ/mol)
C-N   O=[N+][O-] + [SiH3]Cc1cc[c]cc1                          311.9
C-Si  [CH2]c1ccc([N+](=O)[O-])cc1 + [SiH3]                    312.6
C-H   O=[N+]([O-])c1ccc([CH][SiH3])cc1 + hydrogen atom ([H])  372.1
Si-H  O=[N+]([O-])c1ccc(C[SiH2])cc1 + hydrogen atom ([H])     386.2
C-C   O=[N+]([O-])c1cc[c]cc1 + [CH2][SiH3]                    428.9
C-H   O=[N+]([O-])c1c[c]c(C[SiH3])cc1 + hydrogen atom ([H])   474.6
C-H   O=[N+]([O-])c1[c]cc(C[SiH3])cc1 + hydrogen atom ([H])   483.0

**O=[N+]([O-])c1ccc([SiH2]CC(F)F)cc1**

bond  radicals formed                                              enthalpy of homolysis (kJ/mol)
C-N   O=[N+][O-] + FC(F)C[SiH2]c1cc[c]cc1                          303.4
C-Si  O=[N+]([O-])c1ccc([SiH2])cc1 + [CH2]C(F)F                    370.0
Si-H  O=[N+]([O-])c1ccc([SiH]CC(F)F)cc1 + hydrogen atom ([H])      383.6
C-C   [CH2][SiH2]c1ccc([N+](=O)[O-])cc1 + F[CH]F                   392.5
C-H   O=[N+]([O-])c1ccc([SiH2][CH]C(F)F)cc1 + hydrogen atom ([H])  420.6
C-H   O=[N+]([O-])c1ccc([SiH2]C[C](F)F)cc1 + hydrogen atom ([H])   421.1
C-Si  O=[N+]([O-])c1cc[c]cc1 + FC(F)C[SiH2]                        421.4
C-H   O=[N+]([O-])c1c[c]c([SiH2]CC(F)F)cc1 + hydrogen atom ([H])   468.3
C-H   O=[N+]([O-])c1[c]cc([SiH2]CC(F)F)cc1 + hydrogen atom ([H])   482.6
C-F   O=[N+]([O-])c1ccc([SiH2]C[CH]F)cc1 + fluorine atom ([F])     502.6